Computed bond dissociation enthalpy by substituent (isolated molecules, 298.15 K, ±0.5 kcal/mol):

{"substituent": "bromo", "molecule": "CC(=O)NC1CN(Br)CCO1", "product": "CC(=O)NC1CN(Br)C[CH]O1 + [H]", "bond_dissociation_enthalpy_kcal_per_mol": 94.2}
{"substituent": "isopropyl", "molecule": "CC(=O)NC1CN(C(C)C)CCO1", "product": "CC(=O)NC1CN(C(C)C)C[CH]O1 + [H]", "bond_dissociation_enthalpy_kcal_per_mol": 96.0}
{"substituent": "hydroxymethyl", "molecule": "CC(=O)NC1CN(CO)CCO1", "product": "CC(=O)NC1CN(CO)C[CH]O1 + [H]", "bond_dissociation_enthalpy_kcal_per_mol": 96.3}
{"substituent": "methylthio", "molecule": "CSN1CCOC(NC(C)=O)C1", "product": "CSN1C[CH]OC(NC(C)=O)C1 + [H]", "bond_dissociation_enthalpy_kcal_per_mol": 96.6}
{"substituent": "ethynyl", "molecule": "C#CN1CCOC(NC(C)=O)C1", "product": "C#CN1C[CH]OC(NC(C)=O)C1 + [H]", "bond_dissociation_enthalpy_kcal_per_mol": 96.6}
{"substituent": "dimethylamino", "molecule": "CC(=O)NC1CN(N(C)C)CCO1", "product": "CC(=O)NC1CN(N(C)C)C[CH]O1 + [H]", "bond_dissociation_enthalpy_kcal_per_mol": 96.6}
{"substituent": "formyl", "molecule": "CC(=O)NC1CN(C=O)CCO1", "product": "CC(=O)NC1CN(C=O)C[CH]O1 + [H]", "bond_dissociation_enthalpy_kcal_per_mol": 97.1}
{"substituent": "amino", "molecule": "CC(=O)NC1CN(N)CCO1", "product": "CC(=O)NC1CN(N)C[CH]O1 + [H]", "bond_dissociation_enthalpy_kcal_per_mol": 97.1}
{"substituent": "acetyl", "molecule": "CC(=O)NC1CN(C(C)=O)CCO1", "product": "CC(=O)NC1CN(C(C)=O)C[CH]O1 + [H]", "bond_dissociation_enthalpy_kcal_per_mol": 97.3}
{"substituent": "hydroxy", "molecule": "CC(=O)NC1CN(O)CCO1", "product": "CC(=O)NC1CN(O)C[CH]O1 + [H]", "bond_dissociation_enthalpy_kcal_per_mol": 97.3}
{"substituent": "chloro", "molecule": "CC(=O)NC1CN(Cl)CCO1", "product": "CC(=O)NC1CN(Cl)C[CH]O1 + [H]", "bond_dissociation_enthalpy_kcal_per_mol": 97.3}
{"substituent": "methyl", "molecule": "CC(=O)NC1CN(C)CCO1", "product": "CC(=O)NC1CN(C)C[CH]O1 + [H]", "bond_dissociation_enthalpy_kcal_per_mol": 97.7}
{"substituent": "tert-butyl", "molecule": "CC(=O)NC1CN(C(C)(C)C)CCO1", "product": "CC(=O)NC1CN(C(C)(C)C)C[CH]O1 + [H]", "bond_dissociation_enthalpy_kcal_per_mol": 97.7}
{"substituent": "acetamido", "molecule": "CC(=O)NC1CN(NC(C)=O)CCO1", "product": "CC(=O)NC1CN(NC(C)=O)C[CH]O1 + [H]", "bond_dissociation_enthalpy_kcal_per_mol": 97.9}
{"substituent": "trifluoromethyl", "molecule": "CC(=O)NC1CN(C(F)(F)F)CCO1", "product": "CC(=O)NC1CN(C(F)(F)F)C[CH]O1 + [H]", "bond_dissociation_enthalpy_kcal_per_mol": 98.1}
{"substituent": "carbamoyl", "molecule": "CC(=O)NC1CN(C(N)=O)CCO1", "product": "CC(=O)NC1CN(C(N)=O)C[CH]O1 + [H]", "bond_dissociation_enthalpy_kcal_per_mol": 98.2}
{"substituent": "acetoxy", "molecule": "CC(=O)NC1CN(OC(C)=O)CCO1", "product": "CC(=O)NC1CN(OC(C)=O)C[CH]O1 + [H]", "bond_dissociation_enthalpy_kcal_per_mol": 98.2}
{"substituent": "methoxycarbonyl", "molecule": "COC(=O)N1CCOC(NC(C)=O)C1", "product": "COC(=O)N1C[CH]OC(NC(C)=O)C1 + [H]", "bond_dissociation_enthalpy_kcal_per_mol": 98.2}
{"substituent": "methylsulfonyl", "molecule": "CC(=O)NC1CN(S(C)(=O)=O)CCO1", "product": "CC(=O)NC1CN(S(C)(=O)=O)C[CH]O1 + [H]", "bond_dissociation_enthalpy_kcal_per_mol": 98.4}
{"substituent": "carboxy", "molecule": "CC(=O)NC1CN(C(=O)O)CCO1", "product": "CC(=O)NC1CN(C(=O)O)C[CH]O1 + [H]", "bond_dissociation_enthalpy_kcal_per_mol": 98.4}

{"substituent": "acetyl", "molecule": "CC(=O)C(Cc1ccco1)N=O", "product": "CC(=O)[C](Cc1ccco1)N=O + [H]", "bond_dissociation_enthalpy_kcal_per_mol": 63.9}
{"substituent": "dimethylamino", "molecule": "CN(C)C(Cc1ccco1)N=O", "product": "CN(C)[C](Cc1ccco1)N=O + [H]", "bond_dissociation_enthalpy_kcal_per_mol": 66.1}
{"substituent": "4-fluorophenyl", "molecule": "O=NC(Cc1ccco1)c1ccc(F)cc1", "product": "O=N[C](Cc1ccco1)c1ccc(F)cc1 + [H]", "bond_dissociation_enthalpy_kcal_per_mol": 66.1}
{"substituent": "4-aminophenyl", "molecule": "Nc1ccc(C(Cc2ccco2)N=O)cc1", "product": "Nc1ccc([C](Cc2ccco2)N=O)cc1 + [H]", "bond_dissociation_enthalpy_kcal_per_mol": 66.5}
{"substituent": "ethynyl", "molecule": "C#CC(Cc1ccco1)N=O", "product": "C#C[C](Cc1ccco1)N=O + [H]", "bond_dissociation_enthalpy_kcal_per_mol": 66.8}
{"substituent": "silyl", "molecule": "O=NC([SiH3])Cc1ccco1", "product": "O=N[C]([SiH3])Cc1ccco1 + [H]", "bond_dissociation_enthalpy_kcal_per_mol": 68.0}
{"substituent": "phenoxy", "molecule": "O=NC(Cc1ccco1)Oc1ccccc1", "product": "O=N[C](Cc1ccco1)Oc1ccccc1 + [H]", "bond_dissociation_enthalpy_kcal_per_mol": 69.2}
{"substituent": "H", "molecule": "O=NCCc1ccco1", "product": "O=N[CH]Cc1ccco1 + [H]", "bond_dissociation_enthalpy_kcal_per_mol": 69.8}